Computed bond dissociation enthalpy by substituent (isolated molecules, 298.15 K, ±0.02 eV)

substituent: molecule; product; bond dissociation enthalpy (eV)
- methoxy: COC(N)C(=O)NCC1CC1; COC(N)[C]=O + [NH]CC1CC1; 4.309
- benzyl: NC(Cc1ccccc1)C(=O)NCC1CC1; NC([C]=O)Cc1ccccc1 + [NH]CC1CC1; 4.323
- nitro: NC(C(=O)NCC1CC1)[N+](=O)[O-]; NC([C]=O)[N+](=O)[O-] + [NH]CC1CC1; 4.455
- vinyl: C=CC(N)C(=O)NCC1CC1; C=CC(N)[C]=O + [NH]CC1CC1; 4.264
- aminomethyl: NCC(N)C(=O)NCC1CC1; NCC(N)[C]=O + [NH]CC1CC1; 4.322
- acetoxy: CC(=O)OC(N)C(=O)NCC1CC1; CC(=O)OC(N)[C]=O + [NH]CC1CC1; 4.384
- methylsulfonyl: CS(=O)(=O)C(N)C(=O)NCC1CC1; CS(=O)(=O)C(N)[C]=O + [NH]CC1CC1; 4.470
- phenyl: NC(C(=O)NCC1CC1)c1ccccc1; NC([C]=O)c1ccccc1 + [NH]CC1CC1; 4.300